# Conformers of O/N=C(/CCCl)C1CCC1 (computed, isolated molecules, atoms numbered as in the SMILES, hydrogens last, machine-learned potential, ±0.004 eV)

conformer: shape | energy above the lowest (eV)
- 1: H11-O1-N2-C3 179°; N2-C3-C4-C5 3°; C3-C4-C5-Cl6 179°; N2-C3-C7-C8 177° | 0.000
- 2: H11-O1-N2-C3 179°; N2-C3-C4-C5 108°; C3-C4-C5-Cl6 177°; N2-C3-C7-C8 75° | 0.014
- 3: H11-O1-N2-C3 178°; N2-C3-C4-C5 -97°; C3-C4-C5-Cl6 -176°; N2-C3-C7-C8 75° | 0.030
- 4: H11-O1-N2-C3 -179°; N2-C3-C4-C5 1°; C3-C4-C5-Cl6 180°; N2-C3-C7-C8 54° | 0.062
- 5: H11-O1-N2-C3 180°; N2-C3-C4-C5 101°; C3-C4-C5-Cl6 175°; N2-C3-C7-C8 172° | 0.069